Relaxed molecules: calculated positions (Å); atoms in the order of the SMILES, hydrogens last

atom x y z
O1 1.248 2.113 0.420
N2 0.348 1.415 0.835
O3 -0.621 1.775 1.485
C4 0.357 -0.063 0.498
F5 1.599 -0.386 0.082
C6 -0.659 -0.304 -0.591
S7 -0.808 -2.058 -0.987
H8 0.126 -0.580 1.425
H9 -0.390 0.274 -1.472
H10 -1.635 0.018 -0.238
H11 0.435 -2.204 -1.457

Bonds of each atom but hydrogen, with their lengths:
O1: N2 1.212
N2: O1 1.212, O3 1.221, C4 1.516
O3: N2 1.221
C4: N2 1.516, F5 1.349, C6 1.509, H8 1.086
F5: C4 1.349
C6: C4 1.509, S7 1.804, H9 1.087, H10 1.087
S7: C6 1.804, H11 1.337

Double bond: O1=N2

SMILES: O=[N+]([O-])[C@H](F)CS


atom x y z
O1 3.023 2.135 -1.879
N2 1.824 2.062 -1.793
C3 1.363 0.973 -0.875
C4 0.807 -0.136 -1.784
C5 0.354 -1.323 -0.980
C6 1.259 -2.329 -0.642
C7 0.870 -3.414 0.137
C8 -0.440 -3.472 0.575
F9 -0.826 -4.516 1.325
C10 -1.367 -2.494 0.263
C11 -0.958 -1.419 -0.517
C12 0.326 1.534 0.054
C13 0.392 1.259 1.418
C14 -0.590 1.722 2.286
C15 -1.638 2.476 1.777
Cl16 -2.866 3.060 2.848
C17 -1.718 2.774 0.422
C18 -0.734 2.297 -0.434
H19 2.231 0.605 -0.324
H20 1.589 -0.433 -2.484
H21 -0.021 0.271 -2.366
H22 2.280 -2.272 -0.996
H23 1.559 -4.202 0.399
H24 -2.380 -2.580 0.625
H25 -1.670 -0.643 -0.765
H26 1.209 0.668 1.807
H27 -0.546 1.505 3.343
H28 -2.538 3.368 0.050
H29 -0.791 2.527 -1.489

Bonds of each atom but hydrogen, with their lengths:
O1: N2 1.204
N2: O1 1.204, C3 1.497
C3: N2 1.497, C4 1.538, C12 1.501, H19 1.092
C4: C3 1.538, C5 1.504, H20 1.091, H21 1.091
C5: C4 1.504, C6 1.395, C11 1.395
C6: C5 1.395, C7 1.391, H22 1.082
C7: C6 1.391, C8 1.383, H23 1.079
C8: C7 1.383, F9 1.342, C10 1.383
F9: C8 1.342
C10: C8 1.383, C11 1.390, H24 1.079
C11: C5 1.395, C10 1.390, H25 1.082
C12: C3 1.501, C13 1.393, C18 1.394
C13: C12 1.393, C14 1.390, H26 1.081
C14: C13 1.390, C15 1.388, H27 1.080
C15: C14 1.388, Cl16 1.731, C17 1.390
Cl16: C15 1.731
C17: C15 1.390, C18 1.389, H28 1.079
C18: C12 1.394, C17 1.389, H29 1.081

Double bond: O1=N2
Aromatic bonds: C5:C6, C5:C11, C6:C7, C7:C8, C8:C10, C10:C11, C12:C13, C12:C18, C13:C14, C14:C15, C15:C17, C17:C18

SMILES: O=N[C@H](Cc1ccc(F)cc1)c1ccc(Cl)cc1


atom x y z
F1 -4.070 -1.788 0.650
C2 -2.824 -1.349 0.417
C3 -1.806 -2.274 0.289
C4 -0.519 -1.804 0.049
C5 -0.267 -0.437 -0.059
C6 1.104 0.022 -0.305
N7 1.401 1.252 -0.433
C8 2.794 1.563 -0.648
S9 3.525 2.369 0.804
C10 -1.322 0.469 0.077
C11 -2.608 0.017 0.316
H12 -2.022 -3.328 0.375
H13 0.296 -2.508 -0.052
H14 1.869 -0.761 -0.368
H15 2.881 2.228 -1.502
H16 3.413 0.677 -0.821
H17 2.710 3.429 0.790
H18 -1.113 1.526 -0.006
H19 -3.439 0.697 0.427

Bonds of each atom but hydrogen, with their lengths:
F1: C2 1.341
C2: F1 1.341, C3 1.381, C11 1.387
C3: C2 1.381, C4 1.391, H12 1.079
C4: C3 1.391, C5 1.394, H13 1.082
C5: C4 1.394, C6 1.467, C10 1.397
C6: C5 1.467, N7 1.272, H14 1.096
N7: C6 1.272, C8 1.443
C8: N7 1.443, S9 1.814, H15 1.086, H16 1.095
S9: C8 1.814, H17 1.337
C10: C5 1.397, C11 1.384, H18 1.081
C11: C2 1.387, C10 1.384, H19 1.079

Double bond: C6=N7
Aromatic bonds: C2:C3, C2:C11, C3:C4, C4:C5, C5:C10, C10:C11

SMILES: Fc1ccc(/C=N/CS)cc1


atom x y z
C1 -2.396 -1.858 -1.268
C2 -1.787 -1.012 -0.657
C3 -1.034 -0.047 0.074
C4 -1.465 1.226 0.202
C5 -0.777 2.273 0.928
C6 -1.237 3.531 0.958
C7 0.224 -0.523 0.760
O8 0.330 -0.440 1.975
N9 1.188 -1.051 -0.033
C10 2.359 -1.643 0.581
C11 1.176 -1.031 -1.480
H12 -2.950 -2.593 -1.797
H13 -2.395 1.496 -0.285
H14 0.121 2.006 1.468
H15 -0.720 4.306 1.504
H16 -2.144 3.807 0.436
H17 2.515 -2.644 0.177
H18 2.201 -1.696 1.652
H19 3.246 -1.042 0.376
H20 1.037 -2.035 -1.883
H21 0.380 -0.393 -1.849
H22 2.128 -0.638 -1.840

Bonds of each atom but hydrogen, with their lengths:
C1: C2 1.208, H12 1.062
C2: C1 1.208, C3 1.426
C3: C2 1.426, C4 1.350, C7 1.510
C4: C3 1.350, C5 1.448, H13 1.084
C5: C4 1.448, C6 1.340, H14 1.081
C6: C5 1.340, H15 1.080, H16 1.082
C7: C3 1.510, O8 1.222, N9 1.355
O8: C7 1.222
N9: C7 1.355, C10 1.449, C11 1.447
C10: N9 1.449, H17 1.091, H18 1.084, H19 1.091
C11: N9 1.447, H20 1.091, H21 1.085, H22 1.091

Double bonds: C3=C4, C5=C6, C7=O8
Triple bond: C1#C2

SMILES: C#C/C(=C/C=C)C(=O)N(C)C


atom x y z
C1 3.418 -0.042 1.433
C2 2.339 0.729 1.339
C3 1.207 0.393 0.432
O4 1.172 1.334 -0.659
C5 1.773 0.968 -1.799
N6 2.353 -0.146 -1.964
O7 0.021 0.563 1.136
C8 -1.129 0.054 0.586
C9 -2.278 0.227 1.355
C10 -3.491 -0.266 0.903
C11 -3.570 -0.934 -0.317
C12 -2.421 -1.096 -1.077
C13 -1.193 -0.602 -0.639
H14 3.505 -0.949 0.850
H15 4.241 0.221 2.081
H16 2.236 1.648 1.900
H17 1.305 -0.611 0.025
H18 1.674 1.762 -2.534
H19 2.715 -0.203 -2.910
H20 -2.194 0.744 2.300
H21 -4.377 -0.130 1.506
H22 -4.516 -1.319 -0.668
H23 -2.469 -1.608 -2.028
H24 -0.318 -0.735 -1.257

Bonds of each atom but hydrogen, with their lengths:
C1: C2 1.329, H14 1.082, H15 1.080
C2: C1 1.329, C3 1.489, H16 1.082
C3: C2 1.489, O4 1.441, O7 1.390, H17 1.088
O4: C3 1.441, C5 1.340
C5: O4 1.340, N6 1.267, H18 1.086
N6: C5 1.267, H19 1.014
O7: C3 1.390, C8 1.373
C8: O7 1.373, C9 1.393, C13 1.391
C9: C8 1.393, C10 1.385, H20 1.080
C10: C9 1.385, C11 1.393, H21 1.080
C11: C10 1.393, C12 1.387, H22 1.080
C12: C11 1.387, C13 1.394, H23 1.081
C13: C8 1.391, C12 1.394, H24 1.079

Double bonds: C1=C2, C5=N6
Aromatic bonds: C8:C9, C8:C13, C9:C10, C10:C11, C11:C12, C12:C13

SMILES: C=C[C@H](OC=N)Oc1ccccc1


atom x y z
C1 -1.779 -3.094 -3.742
O2 -2.246 -2.820 -2.436
C3 -1.697 -1.755 -1.796
C4 -2.195 -1.496 -0.516
C5 -1.703 -0.433 0.215
C6 -0.706 0.400 -0.304
C7 -0.137 1.519 0.518
C8 -1.191 2.395 1.189
O9 -2.219 2.810 0.722
N10 -0.731 2.675 2.466
C11 0.444 2.027 2.815
O12 1.039 2.188 3.848
C13 0.786 1.080 1.671
C14 2.247 1.047 1.337
C15 3.159 0.141 2.106
C16 2.808 -0.185 0.680
C17 -0.225 0.134 -1.577
C18 -0.709 -0.937 -2.331
H19 -2.335 -3.960 -4.083
H20 -1.969 -2.253 -4.412
H21 -0.712 -3.323 -3.740
H22 -2.971 -2.137 -0.123
H23 -2.110 -0.239 1.200
H24 0.423 2.193 -0.138
H25 -1.208 3.308 3.087
H26 0.477 0.084 2.008
H27 2.661 1.998 1.023
H28 4.156 0.494 2.315
H29 2.716 -0.457 2.888
H30 3.569 -0.056 -0.073
H31 2.124 -1.001 0.500
H32 0.544 0.766 -2.000
H33 -0.312 -1.111 -3.318

Bonds of each atom but hydrogen, with their lengths:
C1: O2 1.414, H19 1.084, H20 1.092, H21 1.091
O2: C1 1.414, C3 1.358
C3: O2 1.358, C4 1.398, C18 1.390
C4: C3 1.398, C5 1.381, H22 1.081
C5: C4 1.381, C6 1.399, H23 1.083
C6: C5 1.399, C7 1.501, C17 1.387
C7: C6 1.501, C8 1.526, C13 1.541, H24 1.095
C8: C7 1.526, O9 1.203, N10 1.386
O9: C8 1.203
N10: C8 1.386, C11 1.386, H25 1.007
C11: N10 1.386, O12 1.203, C13 1.524
O12: C11 1.203
C13: C7 1.541, C11 1.524, C14 1.499, H26 1.096
C14: C13 1.499, C15 1.498, C16 1.505, H27 1.084
C15: C14 1.498, C16 1.504, H28 1.078, H29 1.080
C16: C14 1.505, C15 1.504, H30 1.078, H31 1.080
C17: C6 1.387, C18 1.396, H32 1.082
C18: C3 1.390, C17 1.396, H33 1.078

Double bonds: C8=O9, C11=O12
Aromatic bonds: C3:C4, C3:C18, C4:C5, C5:C6, C6:C17, C17:C18

SMILES: COc1ccc([C@H]2C(=O)NC(=O)[C@@H]2C2CC2)cc1